**Calculated effects of one substituent (gas phase, 298.15 K, ±2 kJ/mol)**

Addition of methanol to the carbonyl group with CO:

substituent	molecule	product	reaction enthalpy (kJ/mol)
methoxycarbonyl	COC(=O)C(O)C(=O)CCCl	COC(=O)C(O)C(O)(CCCl)OC	-49.6
H	O=C(CO)CCCl	COC(O)(CO)CCCl	-40.2
chloromethyl	O=C(CCCl)C(O)CCl	COC(O)(CCCl)C(O)CCl	-39.8
mercapto	O=C(CCCl)C(O)S	COC(O)(CCCl)C(O)S	-37.7
fluoromethyl	O=C(CCCl)C(O)CF	COC(O)(CCCl)C(O)CF	-37.7
2-hydroxyethyl	O=C(CCCl)C(O)CCO	COC(O)(CCCl)C(O)CCO	-34.3

Bond dissociation enthalpy:

substituent	molecule	product	bond dissociation enthalpy (kJ/mol)
ethynyl	C#CC#CCC#C	C#CC#C[CH]C#C + [H]	329.8
methyl	C#CCC#CC	C#C[CH]C#CC + [H]	335.8
benzyl	C#CCC#CCc1ccccc1	C#C[CH]C#CCc1ccccc1 + [H]	335.8
allyl	C#CCC#CCC=C	C#C[CH]C#CCC=C + [H]	336.4
methoxymethyl	C#CCC#CCOC	C#C[CH]C#CCOC + [H]	337.0
propargyl	C#CCC#CCC#C	C#C[CH]C#CCC#C + [H]	337.2
H	C#CCC#C	C#C[CH]C#C + [H]	338.6
cyanomethyl	C#CCC#CCC#N	C#C[CH]C#CCC#N + [H]	339.2
trifluoromethyl	C#CCC#CC(F)(F)F	C#C[CH]C#CC(F)(F)F + [H]	341.5

substituent	molecule	product	bond dissociation enthalpy (kJ/mol)
bromo	Brc1ccc(-c2ccccc2)s1	Brc1c[c]c(-c2ccccc2)s1 + [H]	479.5
fluoro	Fc1ccc(-c2ccccc2)s1	Fc1c[c]c(-c2ccccc2)s1 + [H]	480.0
methyl	Cc1ccc(-c2ccccc2)s1	Cc1c[c]c(-c2ccccc2)s1 + [H]	480.3
vinyl	C=Cc1ccc(-c2ccccc2)s1	C=Cc1c[c]c(-c2ccccc2)s1 + [H]	480.4
mercapto	Sc1ccc(-c2ccccc2)s1	Sc1c[c]c(-c2ccccc2)s1 + [H]	480.6
4-fluorophenyl	Fc1ccc(-c2ccc(-c3ccccc3)s2)cc1	Fc1ccc(-c2c[c]c(-c3ccccc3)s2)cc1 + [H]	481.0
oxiranyl	c1ccc(-c2ccc(C3CO3)s2)cc1	[c]1cc(C2CO2)sc1-c1ccccc1 + [H]	481.1
methoxymethyl	COCc1ccc(-c2ccccc2)s1	COCc1c[c]c(-c2ccccc2)s1 + [H]	481.1
acetyl	CC(=O)c1ccc(-c2ccccc2)s1	CC(=O)c1c[c]c(-c2ccccc2)s1 + [H]	481.5
carboxy	O=C(O)c1ccc(-c2ccccc2)s1	O=C(O)c1c[c]c(-c2ccccc2)s1 + [H]	482.8
trifluoromethyl	FC(F)(F)c1ccc(-c2ccccc2)s1	FC(F)(F)c1c[c]c(-c2ccccc2)s1 + [H]	484.7
cyano	N#Cc1ccc(-c2ccccc2)s1	N#Cc1c[c]c(-c2ccccc2)s1 + [H]	484.9